**Enthalpies of isomers, computed (gas phase, 298.15 K)**

C9H11BrN2O (±0.2 kcal/mol):

| isomer | ΔH relative to the lowest isomer listed (kcal/mol) |
| --- | --- |
| CO/C(Cc1ccncc1)=N/CBr | 0.0 |
| CO/C(Cc1ccncc1)=N\CBr | 4.0 |

C10H18ClNO2 (±0.2 kcal/mol):

| isomer | ΔH relative to the lowest isomer listed (kcal/mol) |
| --- | --- |
| CC(=O)O[C@@H]1CC[C@H](N(C)C)[C@H](Cl)C1 | 1.5 |
| CC(=O)O[C@@H]1CC[C@@H](N(C)C)[C@@H](Cl)C1 | 0.4 |
| CC(=O)O[C@@H]1CC[C@@H](N(C)C)[C@H](Cl)C1 | 0.4 |
| CC(=O)O[C@@H]1CC[C@H](N(C)C)[C@@H](Cl)C1 | 0.0 |

C8H12N2O (±0.5 kcal/mol):

| isomer | ΔH relative to the lowest isomer listed (kcal/mol) |
| --- | --- |
| C#CN1CCN(C(C)=O)CC1 | 46.4 |
| CNc1ccc(CO)c(N)c1 | 3.5 |
| CCOc1cc(CC)ncn1 | 0.0 |
| C#C[C@@H](N)C(=O)NCC1CC1 | 56.5 |

C7H16N2O2Si (±0.2 kcal/mol):

| isomer | ΔH relative to the lowest isomer listed (kcal/mol) |
| --- | --- |
| C[Si](C)(C)CC(=O)O/N=C/CN | 0.0 |
| C[Si](C)(C)CC(=O)O/N=C\CN | 1.5 |